Isomers (computed, gas phase, 298.15 K):

C5H9NO3 (±0.8 kJ/mol)

| isomer | relative enthalpy (kJ/mol) |
| --- | --- |
| N[C@@H]1C[C@H](CO)C(=O)O1 | 0.0 |
| N[C@@H]1C[C@@H](CO)C(=O)O1 | 3.9 |

C3H2F3NO2 (±1.7 kJ/mol)

| isomer | relative enthalpy (kJ/mol) |
| --- | --- |
| NC(=O)C(=O)C(F)(F)F | 0.0 |
| O=C=NCOC(F)(F)F | 7.6 |
| O=[N+]([O-])/C=C/C(F)(F)F | 321.3 |

C12H10N6O2S (±1.3 kJ/mol)

| isomer | relative enthalpy (kJ/mol) |
| --- | --- |
| C#Cc1nsc(/C=N/c2nc(C(=O)O)c(CC)nc2N)n1 | 0.0 |
| C#Cc1nsc(/C=N\c2nc(C(=O)O)c(CC)nc2N)n1 | 17.8 |

C10H20NP (±0.9 kJ/mol)

| isomer | relative enthalpy (kJ/mol) |
| --- | --- |
| CP(C)[C@@H]1CN[C@H]2CCCC[C@H]21 | 0.0 |
| CP(C)[C@@H]1CN[C@@H]2CCCC[C@@H]12 | 3.1 |
| CP(C)[C@@H]1CN[C@@H]2CCCC[C@H]12 | 3.8 |
| CP(C)[C@@H]1CN[C@H]2CCCC[C@@H]21 | 9.2 |

C5H12NOP (±1.5 kJ/mol)

| isomer | relative enthalpy (kJ/mol) |
| --- | --- |
| COCC(=N)P(C)C | 0.0 |
| CP(C)[C@@H]1C[N@@]1CO | 35.1 |

C5H8O4Si (±0.8 kJ/mol)

| isomer | relative enthalpy (kJ/mol) |
| --- | --- |
| O=C(O)COC(=O)/C=C\[SiH3] | 0.0 |
| O=C(O)COC(=O)/C=C/[SiH3] | 2.0 |